# Enthalpies of isomers (calculated, isolated molecules, 298.15 K)

## C6H11NO2S (±1.9 kJ/mol)

| isomer | enthalpy above the lowest of these (kJ/mol) |
| --- | --- |
| CS[C@@H]1C[C@@H](CN)C(=O)O1 | 0.0 |
| CS[C@@H]1C[C@@H](CN)OC1=O | 2.0 |
| CSC(=O)CCC(=O)CN | 14.4 |
| CN(C)[C@@H]1C[C@@H](S)C(=O)O1 | 34.0 |
| CN(C)[C@@H]1C[C@@H](S)OC1=O | 59.2 |

## C3H7O3P (±1.4 kJ/mol)

| isomer | enthalpy above the lowest of these (kJ/mol) |
| --- | --- |
| C/C=C/P(=O)(O)O | 0.0 |
| C=CCP(=O)(O)O | 5.7 |
| O=C(O)C[P@@H]CO | 260.3 |

## C11H13N3O2S (±3 kJ/mol)

| isomer | enthalpy above the lowest of these (kJ/mol) |
| --- | --- |
| NS(=O)(=O)[C@@H](Cc1cnc[nH]1)c1ccccc1 | 0.0 |
| C[C@@H](CS(C)(=O)=O)c1cncc2cncnc12 | 37.2 |
| C[S@@](=O)[C@H](N)C(=O)NCc1ccc(C#N)cc1 | 44.8 |
| NS(=O)(=O)c1ccccc1NCn1cccc1 | 59.9 |
| NCCCS(=O)(=O)c1ncc2ccccc2n1 | 66.3 |
| Cc1cnsc1C(=O)c1nnc(C(C)(C)C)o1 | 83.9 |
| C[C@@H](c1ccc(S(C)(=O)=O)cc1)c1c[nH]nn1 | 125.0 |
| C/C=C/n1cc2ncc(S(C)(=O)=O)cc2c1N | 131.2 |
| CCc1nccc(OC)c1[C@@H](O)c1nncs1 | 132.0 |
| CCOc1cccc(S[C@@H](C)c2nnno2)c1 | 234.7 |
| C#Cc1ccc(NNC[C@@H](O)S)c(C(C)=O)n1 | 274.6 |
| Cc1ccc2nonc2c1SC(=O)CN(C)C | 296.3 |

## C7H6F2O3 (±0.9 kJ/mol)

| isomer | enthalpy above the lowest of these (kJ/mol) |
| --- | --- |
| C=C/C=C(/C(=O)C(=O)O)C(F)F | 0.0 |
| C=C/C=C(\C(=O)C(=O)O)C(F)F | 5.1 |

## C8H6N2O (±2 kJ/mol)

| isomer | enthalpy above the lowest of these (kJ/mol) |
| --- | --- |
| CC(=O)c1ccc(C#N)cn1 | 0.0 |
| CC(=O)c1ccnc(C#N)c1 | 14.4 |
| CC(=O)c1cccnc1C#N | 21.7 |
| C#Cc1cnccc1C(N)=O | 90.8 |

## C11H18OS (±1 kJ/mol)

| isomer | enthalpy above the lowest of these (kJ/mol) |
| --- | --- |
| CCC(=O)[C@@H]1CC[C@@H]2SCC[C@@]21C | 0.0 |
| CCC(=O)[C@@H]1CC[C@H]2SCC[C@]21C | 1.9 |
| CCC(=O)[C@@H]1CC[C@@H]2SCC[C@]21C | 34.4 |
| CCC(=O)[C@@H]1CC[C@H]2SCC[C@@]21C | 34.4 |